**Conformers (computed, isolated molecules, atoms numbered as in the SMILES, hydrogens last, ±0.4 kJ/mol)**

**CS(=O)(=O)C(=O)C(=O)C1CCC1**

conformer  shape                                                  energy above the lowest (kJ/mol)
1          C1-S2-C5-O6 -4°; S2-C5-C7-O8 9°; C5-C7-C9-C10 176°     0.0
2          C1-S2-C5-O6 -10°; S2-C5-C7-O8 -148°; C5-C7-C9-C10 72°  0.4
3          C1-S2-C5-O6 113°; S2-C5-C7-O8 52°; C5-C7-C9-C10 70°    0.9

**CS(=O)(=O)C(=O)C(=O)CF**

conformer  shape                                                  energy above the lowest (kJ/mol)
1          C1-S2-C5-O6 1°; S2-C5-C7-O8 168°; C5-C7-C9-F10 179°    0.0
2          C1-S2-C5-O6 -47°; S2-C5-C7-O8 102°; C5-C7-C9-F10 -11°  1.1
3          C1-S2-C5-O6 41°; S2-C5-C7-O8 123°; C5-C7-C9-F10 -17°   2.8
4          C1-S2-C5-O6 122°; S2-C5-C7-O8 37°; C5-C7-C9-F10 -176°  3.0